Electron affinities of radicals, calculated (gas phase, 298.15 K, ±0.03 eV):

radical                         anion                            electron affinity (eV)
COC(=O)[C]1C(=O)NC(=O)C1C(=O)O  COC(=O)[C-]1C(=O)NC(=O)C1C(=O)O  3.714
COC(=O)C1C(=O)[N]C(=O)C1C(=O)O  COC(=O)C1C(=O)[N-]C(=O)C1C(=O)O  5.076
COC(=O)C1[C](C(=O)O)C(=O)NC1=O  COC(=O)C1C(=O)NC(=O)[C-]1C(=O)O  3.590
COC(=O)C1C(=O)NC(=O)C1C([O])=O  COC(=O)C1C(=O)NC(=O)C1C(=O)[O-]  4.231